Enthalpies of isomers of C11H19N3O4S (calculated, gas phase, 298.15 K, ±3 kJ/mol):

| isomer | relative enthalpy (kJ/mol) |
| --- | --- |
| CC(=O)N[C@H]1[C@@H](CO)CC[C@@H](S(C)(=O)=O)CN1C#N | 0 |
| CN[C@]1(C(=O)N[C@@H]2NCC[C@@H]2C(=O)OC)CCOS1 | 27 |
| O=CC1(NS(=O)(=O)[C@H]2CCN[C@H]3NCOC[C@H]32)CC1 | 154 |
| CCO[C@H]1C[C@H](CCCc2nonc2NO)OCS1 | 399 |